Dissociation curves, calculated (isolated molecules, molecules kept rigid in the shapes that they have in contact, zero with the same shapes far apart, ±0.4 kJ/mol)

CNC(=O)CBr and ethane (CC), Br···H

| distance (Å) | energy (kJ/mol) |
| --- | --- |
| 2.89 | -6 |
| 3.09 | -11 |
| 3.29 | -12 |
| 3.49 | -11 |
| 3.69 | -10 |
| 3.99 | -8 |
| 4.29 | -6 |
| 4.79 | -3 |
| 5.29 | -2 |
| 6.29 | -1 |
| 7.29 | 0 |
| 9.29 | 0 |

C#CN(C)C and chloromethane (CCl), C···Cl

| distance (Å) | energy (kJ/mol) |
| --- | --- |
| 3.42 | -8 |
| 3.62 | -15 |
| 3.82 | -16 |
| 4.02 | -15 |
| 4.22 | -14 |
| 4.52 | -11 |
| 4.82 | -8 |
| 5.32 | -5 |
| 5.82 | -3 |
| 6.82 | -1 |
| 7.82 | -1 |
| 9.82 | 0 |

N#CCCCF and hydrogen fluoride (F), N···H

| distance (Å) | energy (kJ/mol) |
| --- | --- |
| 1.41 | -10 |
| 1.61 | -33 |
| 1.81 | -38 |
| 2.01 | -35 |
| 2.21 | -31 |
| 2.51 | -23 |
| 2.81 | -18 |
| 3.31 | -11 |
| 3.81 | -8 |
| 4.81 | -4 |
| 5.81 | -2 |
| 7.81 | -1 |